## Conformers, computed (isolated molecules, atoms numbered as in the SMILES, hydrogens last, ±0.4 kJ/mol)

### CCc1ncccc1-c1ccc(Cl)cc1

| conformer | shape | energy above the lowest (kJ/mol) |
| --- | --- | --- |
| 1 | C1-C2-C3-N4 91°; C7-C8-C9-C10 -63° | 0.00 |
| 2 | C1-C2-C3-N4 88°; C7-C8-C9-C10 -62° | 0.08 |
| 3 | C1-C2-C3-N4 -34°; C7-C8-C9-C10 -128° | 1.44 |
| 4 | C1-C2-C3-N4 0°; C7-C8-C9-C10 89° | 4.04 |

### O=C(Nc1cn[nH]c1)c1cc(NO)ccc1/N=N/c1ncncn1

| conformer | shape | energy above the lowest (kJ/mol) |
| --- | --- | --- |
| 1 | O1-C2-N3-C4 -1°; C2-N3-C4-C5 -180°; O1-C2-C9-C10 -1°; C10-C11-N12-O13 -158°; C11-N12-O13-H31 -123°; hydrogen bond N3-H···N17 1.88 Å | 0.00 |
| 2 | O1-C2-N3-C4 0°; C2-N3-C4-C5 180°; O1-C2-C9-C10 -5°; C10-C11-N12-O13 -25°; C11-N12-O13-H31 118°; hydrogen bond N3-H···N17 1.88 Å | 2.15 |

### O=C(Nc1cn[nH]c1)c1cc(NO)ccc1/N=N\c1ncncn1

| conformer | shape | energy above the lowest (kJ/mol) |
| --- | --- | --- |
| 1 | O1-C2-N3-C4 1°; C2-N3-C4-C5 -178°; O1-C2-C9-C10 44°; C10-C11-N12-O13 155°; C11-N12-O13-H31 124°; hydrogen bond N3-H···N20 2.15 Å | 0.00 |
| 2 | O1-C2-N3-C4 1°; C2-N3-C4-C5 -179°; O1-C2-C9-C10 44°; C10-C11-N12-O13 28°; C11-N12-O13-H31 -120°; hydrogen bond N3-H···N20 2.14 Å | 1.16 |
| 3 | O1-C2-N3-C4 2°; C2-N3-C4-C5 2°; O1-C2-C9-C10 43°; C10-C11-N12-O13 155°; C11-N12-O13-H31 124°; hydrogen bond N3-H···N24 2.16 Å | 8.32 |

### C#C[C@@H]1C[C@H]1/C=C\C=C

| conformer | shape | energy above the lowest (kJ/mol) |
| --- | --- | --- |
| 1 | C4-C5-C6-C7 -148°; C6-C7-C8-C9 180° | 0.00 |
| 2 | C4-C5-C6-C7 144°; C6-C7-C8-C9 179° | 5.35 |
| 3 | C4-C5-C6-C7 -168°; C6-C7-C8-C9 -37° | 10.36 |
| 4 | C4-C5-C6-C7 -137°; C6-C7-C8-C9 41° | 12.39 |
| 5 | C4-C5-C6-C7 34°; C6-C7-C8-C9 -180° | 13.04 |

### C#CC[P@@](C)c1nc(O[C@H](Oc2ccno2)n2ncnn2)co1

| conformer | shape | energy above the lowest (kJ/mol) |
| --- | --- | --- |
| 1 | C2-C3-P4-C5 -50°; C3-P4-C6-N7 -118°; N7-C8-O9-C10 44°; C8-O9-C10-O11 -176°; O9-C10-O11-C12 171° | 0.00 |
| 2 | C2-C3-P4-C5 -48°; C3-P4-C6-N7 -127°; N7-C8-O9-C10 -14°; C8-O9-C10-O11 -71°; O9-C10-O11-C12 116° | 0.97 |
| 3 | C2-C3-P4-C5 69°; C3-P4-C6-N7 12°; N7-C8-O9-C10 53°; C8-O9-C10-O11 -159°; O9-C10-O11-C12 76° | 6.18 |
| 4 | C2-C3-P4-C5 -44°; C3-P4-C6-N7 38°; N7-C8-O9-C10 -8°; C8-O9-C10-O11 -163°; O9-C10-O11-C12 71° | 7.21 |
| 5 | C2-C3-P4-C5 73°; C3-P4-C6-N7 -114°; N7-C8-O9-C10 -11°; C8-O9-C10-O11 -163°; O9-C10-O11-C12 70° | 8.87 |

### CCc1cc(C=O)no1

| conformer | shape | energy above the lowest (kJ/mol) |
| --- | --- | --- |
| 1 | C1-C2-C3-C4 -1°; C4-C5-C6-O7 0° | 0.00 |
| 2 | C1-C2-C3-C4 113°; C4-C5-C6-O7 0° | 0.79 |
| 3 | C1-C2-C3-C4 115°; C4-C5-C6-O7 178° | 20.00 |